Electron affinities of radicals, calculated (gas phase, 298.15 K, ±0.5 kcal/mol)

radical,anion,electron affinity (kcal/mol)
COc1cccc(C=C[CH]C#N)c1,COc1cccc(C=C[CH-]C#N)c1,46.4
[NH]c1ccccc1[N+](=O)[O-],[NH-]c1ccccc1[N+](=O)[O-],63.4
CC(=O)C=C([O])C(C)C,CC(=O)C=C([O-])C(C)C,66.1